## Computed conformers (isolated molecules, atoms numbered as in the SMILES, hydrogens last, machine-learned potential, ±0.4 kJ/mol)

### COC(=O)C(=O)c1cnc(S(N)(=O)=O)o1

conformer: shape | ΔE (kJ/mol)
- 1: C1-O2-C3-O4 0°; O2-C3-C5-O6 -2°; C3-C5-C7-C8 1°; N9-C10-S11-N12 5°; C10-S11-N12-H20 67° | 0.00
- 2: C1-O2-C3-O4 0°; O2-C3-C5-O6 5°; C3-C5-C7-C8 -3°; N9-C10-S11-N12 -130°; C10-S11-N12-H20 70° | 5.95
- 3: C1-O2-C3-O4 0°; O2-C3-C5-O6 51°; C3-C5-C7-C8 -170°; N9-C10-S11-N12 3°; C10-S11-N12-H20 68° | 9.26
- 4: C1-O2-C3-O4 -1°; O2-C3-C5-O6 97°; C3-C5-C7-C8 -177°; N9-C10-S11-N12 6°; C10-S11-N12-H20 68° | 10.45

### COC(=O)C(=O)c1onnc1C(F)F

- 1: C1-O2-C3-O4 -1°; O2-C3-C5-O6 33°; C3-C5-C7-O8 -157°; N10-C11-C12-F13 -20° | 0.00
- 2: C1-O2-C3-O4 0°; O2-C3-C5-O6 51°; C3-C5-C7-O8 16°; N10-C11-C12-F13 62° | 3.11
- 3: C1-O2-C3-O4 -1°; O2-C3-C5-O6 41°; C3-C5-C7-O8 -151°; N10-C11-C12-F13 90° | 3.95
- 4: C1-O2-C3-O4 1°; O2-C3-C5-O6 -99°; C3-C5-C7-O8 -1°; N10-C11-C12-F13 -61° | 4.95

### COC(=O)[C@@](Br)(CO)N(c1ncns1)[C@H](C)CO

- 1: C1-O2-C3-O4 -5°; O2-C3-C5-Br6 75°; C3-C5-C7-O8 -59°; C5-C7-O8-H24 60°; C3-C5-N9-C10 -39°; hydrogen bond O8-H···O4 2.04 Å | 0.00
- 2: C1-O2-C3-O4 9°; O2-C3-C5-Br6 167°; C3-C5-C7-O8 -164°; C5-C7-O8-H24 65°; C3-C5-N9-C10 46° | 3.10
- 3: C1-O2-C3-O4 7°; O2-C3-C5-Br6 158°; C3-C5-C7-O8 72°; C5-C7-O8-H24 -161°; C3-C5-N9-C10 47°; hydrogen bond O18-H···O8 2.02 Å | 8.71
- 4: C1-O2-C3-O4 -4°; O2-C3-C5-Br6 -13°; C3-C5-C7-O8 -53°; C5-C7-O8-H24 -59°; C3-C5-N9-C10 52° | 12.39
- 5: C1-O2-C3-O4 8°; O2-C3-C5-Br6 164°; C3-C5-C7-O8 -165°; C5-C7-O8-H24 63°; C3-C5-N9-C10 51° | 12.87